Bonds broken and formed, calculated (isolated molecules, 298.15 K, bond dissociation enthalpies in kcal/mol, ±0.6 kcal/mol)

CC#CCC(=O)N(C)COc1ccccc1 + Br -> Brc1ccccc1 + CC#CCC(=O)N(C)CO; broken C-O in CC#CCC(=O)N(C)COc1ccccc1 103.3, Br-H in Br 87.2; formed C-Br in Brc1ccccc1 82.1, O-H in CC#CCC(=O)N(C)CO 107.2; ΔH 190.5 - 189.3 = 1.2 kcal/mol